Calculated reaction thermochemistry (gas phase, 298.15 K, ±3 kJ/mol):

reaction: heat of reaction (kJ/mol)
O=CC1CCC(F)C1 + ClCl = O=CC1(Cl)CCC(F)C1 + Cl: -124
CC(C)C1CNC1=O + ClCl = CC(C)(Cl)C1CNC1=O + Cl: -140
CS(=O)(=O)CC1CCC1 + ClCl = CS(=O)(=O)C(Cl)C1CCC1 + Cl: -114